Isomers, calculated (isolated molecules, 298.15 K, from a machine-learned potential, ±0.4 kcal/mol)

C12H13F

isomer,relative enthalpy (kcal/mol)
C/C=C(/c1ccc(F)cc1)C1CC1,3.4
Cc1ccc(/C=C(\F)C2CC2)cc1,0.0
F/C=C(\Cc1ccccc1)C1CC1,6.1

C17H25FN2O2S

isomer,relative enthalpy (kcal/mol)
CC(C)(C)[C@@H]1CC[C@H](S(N)(=O)=O)[C@@](F)(/C=N/c2ccccc2)C1,1.5
CC(C)(C)[C@@H]1CC[C@@H](S(N)(=O)=O)[C@](F)(/C=N\c2ccccc2)C1,4.4
CC(C)(C)[C@@H]1CC[C@@H](S(N)(=O)=O)[C@@](F)(/C=N/c2ccccc2)C1,0.2
CC(C)(C)[C@@H]1CC[C@@H](S(N)(=O)=O)[C@](F)(/C=N/c2ccccc2)C1,0.0

C11H15ClF3N2O3PS2

isomer,relative enthalpy (kcal/mol)
C[P@@]([C@@H](S)C#N)[C@@]1(/C=N\O)CC[C@H](S)O[C@H](OC(F)(F)F)[C@H]1Cl,3.0
C[P@@]([C@@H](S)C#N)[C@@]1(/C=N\O)CC[C@H](S)O[C@@H](OC(F)(F)F)[C@@H]1Cl,0.2
C[P@@]([C@@H](S)C#N)[C@]1(/C=N/O)CC[C@H](S)O[C@H](OC(F)(F)F)[C@H]1Cl,1.6
C[P@@]([C@@H](S)C#N)[C@@]1(/C=N/O)CC[C@H](S)O[C@H](OC(F)(F)F)[C@H]1Cl,0.0

C12H13ClN4O4S

isomer,relative enthalpy (kcal/mol)
N[C@@]1(Cl)c2coc(/C=N/c3nc(S)no3)c2C[C@H]1[C@H](O)CO,0.3
N[C@@]1(Cl)c2coc(/C=N/c3nc(S)no3)c2C[C@H]1[C@@H](O)CO,0.0
N[C@@]1(Cl)c2coc(/C=N/c3nc(S)no3)c2C[C@@H]1[C@@H](O)CO,0.5
N[C@@]1(Cl)c2coc(/C=N\c3nc(S)no3)c2C[C@@H]1[C@@H](O)CO,2.7

C6H11BO2

isomer,relative enthalpy (kcal/mol)
O=C(O)CCBC1CC1,78.4
OB(O)[C@@H]1C=CCCC1,0.0
OB(O)[C@@H]1CC=CCC1,0.7
OB(O)[C@H]1[C@@H]2CCC[C@@H]21,6.4
C=C[C@@H]1CC[C@H]1B(O)O,23.8
CC1=CCC[C@@H]1B(O)O,0.0
CCC=C=CCB(O)O,26.8
C=C(C)CBOC(C)=O,46.3
CC#CCCCB(O)O,26.9
CCC1=C[C@@H](B(O)O)C1,23.8
C=C(C)/C=C/CB(O)O,10.9
CC(C)CC#CB(O)O,19.3

C6H8F2N2O

isomer,relative enthalpy (kcal/mol)
C#C[C@@H](N)C(=O)NCC(F)F,28.8
N#CCCN(C=O)CC(F)F,0.0
N#CCCOC(=N)CC(F)F,5.8